Bonds broken and formed, computed (gas phase, 298.15 K, bond dissociation enthalpies in kJ/mol, machine-learned potential, ±2 kJ/mol):

CC(CCCl)C(N)=O + chlorine (ClCl) -> CC(CCl)C(N)=O + dichloromethane (ClCCl)
Broken: C-C in CC(CCCl)C(N)=O 381, Cl-Cl in chlorine (ClCl) 242
Formed: C-Cl in CC(CCl)C(N)=O 359, C-Cl in dichloromethane (ClCCl) 330
ΔH = 623 - 689 = -66 kJ/mol

C#Cc1ccc(SC)s1 + hydrogen chloride (Cl) -> C#Cc1cc(Cl)c(SC)s1 + hydrogen ([H][H])
Broken: C-H in C#Cc1ccc(SC)s1 487, Cl-H in hydrogen chloride (Cl) 431
Formed: C-Cl in C#Cc1cc(Cl)c(SC)s1 413, H-H in hydrogen ([H][H]) 435
ΔH = 918 - 848 = 70 kJ/mol